## Calculated enthalpies of isomers (gas phase, 298.15 K)

### C3H9NSSi (±0.16 kcal/mol)

isomer: relative enthalpy (kcal/mol)
CS[C@@H]1C[N@]1[SiH3]: 0.0
CS[C@@H]1C[N@@]1[SiH3]: 0.2

### C7H14O (±0.18 kcal/mol)

CO[C@@H]1C[C@H]1C(C)C: 0.0
CO[C@@H]1C[C@@H]1C(C)C: 0.6

### C6H6O3 (±0.19 kcal/mol)

O=C/C=C/C=C/C(=O)O: 0.0
O=C/C=C/C=C\C(=O)O: 1.1
O=C/C=C\C=C\C(=O)O: 2.6
O=C/C=C\C=C/C(=O)O: 4.4

### C20H34N2O (±0.3 kcal/mol)

CC(C)[C@@H]1C[C@]2(N(C)c3cnoc3)C[C@@H](C)C[C@]2(C(C)(C)C)C1: 0.0
CC(C)[C@@H]1C[C@@]2(N(C)c3cnoc3)C[C@@H](C)C[C@@]2(C(C)(C)C)C1: 1.0
CC(C)[C@@H]1C[C@]2(N(C)c3cnoc3)C[C@@H](C)C[C@@]2(C(C)(C)C)C1: 24.8
CC(C)[C@@H]1C[C@@]2(N(C)c3cnoc3)C[C@H](C)C[C@]2(C(C)(C)C)C1: 25.7